Bonds broken and formed, calculated (isolated molecules, 298.15 K, bond dissociation enthalpies in kcal/mol, ±0.5 kcal/mol)

NCc1cc(O)on1 + ClCl → Cl + NC(Cl)c1cc(O)on1
Broken: H-C in NCc1cc(O)on1 80.8, Cl-Cl in ClCl 57.8
Formed: H-Cl in Cl 103.0, C-Cl in NC(Cl)c1cc(O)on1 67.9
ΔH = 138.6 - 170.9 = -32.3 kcal/mol